**Conformers (computed, isolated molecules, atoms numbered as in the SMILES, hydrogens last, from a machine-learned potential, ±0.4 kJ/mol)**

**CC(C)(C)[N@]1C[C@@H]1C1CC1**

{"conformer": "1", "shape": "C1-C2-N5-C6 162°; C6-C7-C8-C9 -163°", "relative_energy_kj_per_mol": 0.0}
{"conformer": "2", "shape": "C1-C2-N5-C6 -89°; C6-C7-C8-C9 84°", "relative_energy_kj_per_mol": 3.1}

**C[Si](C)(C)c1n[nH]c2c1CC[C@]2(CCO)SC(N)=O**

{"conformer": "1", "shape": "C1-Si2-C5-N6 -179°; C11-C12-C13-C14 -165°; C12-C13-C14-O15 -48°; C13-C14-O15-H38 89°; C11-C12-S16-C17 70°; hydrogen bond N7-H···O15 2.21 Å", "relative_energy_kj_per_mol": 0.0}
{"conformer": "2", "shape": "C1-Si2-C5-N6 9°; C11-C12-C13-C14 -70°; C12-C13-C14-O15 61°; C13-C14-O15-H38 -179°; C11-C12-S16-C17 -168°; hydrogen bond N7-H···O19 2.25 Å", "relative_energy_kj_per_mol": 1.9}
{"conformer": "3", "shape": "C1-Si2-C5-N6 2°; C11-C12-C13-C14 -59°; C12-C13-C14-O15 -80°; C13-C14-O15-H38 60°; C11-C12-S16-C17 -172°; hydrogen bond N7-H···O19 2.23 Å", "relative_energy_kj_per_mol": 2.7}
{"conformer": "4", "shape": "C1-Si2-C5-N6 135°; C11-C12-C13-C14 62°; C12-C13-C14-O15 180°; C13-C14-O15-H38 62°; C11-C12-S16-C17 -174°; hydrogen bond N7-H···O19 2.09 Å", "relative_energy_kj_per_mol": 5.3}
{"conformer": "5", "shape": "C1-Si2-C5-N6 0°; C11-C12-C13-C14 75°; C12-C13-C14-O15 84°; C13-C14-O15-H38 -165°; C11-C12-S16-C17 -168°", "relative_energy_kj_per_mol": 7.0}

**CC(=O)[C@H]1Cc2cnc(Br)c(C(C)(C)C)c2N1**

{"conformer": "1", "shape": "C1-C2-C4-C5 55°; C9-C11-C12-C13 61°", "relative_energy_kj_per_mol": 0.0}
{"conformer": "2", "shape": "C1-C2-C4-C5 55°; C9-C11-C12-C13 -126°", "relative_energy_kj_per_mol": 6.1}

**CO/C=N/C(=O)Cc1ccc(C)cc1**

{"conformer": "1", "shape": "C1-O2-C3-N4 -2°; C3-N4-C5-O6 -44°; N4-C5-C7-C8 -71°; C5-C7-C8-C9 -74°", "relative_energy_kj_per_mol": 0.0}
{"conformer": "2", "shape": "C1-O2-C3-N4 -1°; C3-N4-C5-O6 -40°; N4-C5-C7-C8 -68°; C5-C7-C8-C9 -79°", "relative_energy_kj_per_mol": 0.0}
{"conformer": "3", "shape": "C1-O2-C3-N4 1°; C3-N4-C5-O6 40°; N4-C5-C7-C8 65°; C5-C7-C8-C9 81°", "relative_energy_kj_per_mol": 0.0}
{"conformer": "4", "shape": "C1-O2-C3-N4 -1°; C3-N4-C5-O6 -39°; N4-C5-C7-C8 -62°; C5-C7-C8-C9 -77°", "relative_energy_kj_per_mol": 0.1}
{"conformer": "5", "shape": "C1-O2-C3-N4 -1°; C3-N4-C5-O6 -38°; N4-C5-C7-C8 -64°; C5-C7-C8-C9 94°", "relative_energy_kj_per_mol": 0.1}

**CO/C=N\C(=O)Cc1ccc(C)cc1**

{"conformer": "1", "shape": "C1-O2-C3-N4 -1°; C3-N4-C5-O6 -64°; N4-C5-C7-C8 -77°; C5-C7-C8-C9 86°", "relative_energy_kj_per_mol": 0.0}
{"conformer": "2", "shape": "C1-O2-C3-N4 0°; C3-N4-C5-O6 66°; N4-C5-C7-C8 78°; C5-C7-C8-C9 90°", "relative_energy_kj_per_mol": 0.2}
{"conformer": "3", "shape": "C1-O2-C3-N4 -163°; C3-N4-C5-O6 -90°; N4-C5-C7-C8 -62°; C5-C7-C8-C9 -84°", "relative_energy_kj_per_mol": 4.4}

**O=C(Nc1ccc2ccccc2c1)c1cncnc1**

{"conformer": "1", "shape": "O1-C2-N3-C4 1°; C2-N3-C4-C5 11°; O1-C2-C14-C15 -153°", "relative_energy_kj_per_mol": 0.0}
{"conformer": "2", "shape": "O1-C2-N3-C4 -160°; C2-N3-C4-C5 -143°; O1-C2-C14-C15 33°", "relative_energy_kj_per_mol": 8.5}
{"conformer": "3", "shape": "O1-C2-N3-C4 -163°; C2-N3-C4-C5 42°; O1-C2-C14-C15 -142°", "relative_energy_kj_per_mol": 9.2}